Calculated positions (Å) and forces (meV/Å, ±9), one bond to hydrogen stretched or pressed. Atoms in the order of the SMILES, hydrogens last

molecule,bond,relaxed length (Å),length (Å),"force on H, away from its neighbour (meV/Å)",energy above the relaxed shape (meV)
C[Si](C)(C)C[C@@](N)(O)[N+](=O)[O-],C4–H19,1.091,1.309,-3922,524
CC(=O)C[C@@](O)(C#N)CCl,C9–H18,1.086,0.999,3791,151
C=C[C@@H](CN)OC(=O)CC(=O)OC,C1–H15,1.083,1.299,-4167,551
OB(O)/C=C/C=C/C=C\Cl,C8–H17,1.083,1.193,-2771,168
NCSSCN,C5–H12,1.090,1.417,-4407,983
COC/C=C\C=C/S(C)(=O)=O,C1–H12,1.093,1.311,-3774,507

## C[Si](C)(C)C[C@@](N)(O)[N+](=O)[O-]

atom x y z Fx Fy Fz
C1 -1.242 -0.490 -1.823 19 9 -51
Si2 0.110 0.531 -1.054 83 105 153
C3 -0.518 2.237 -0.632 16 23 -15
C4 1.555 0.683 -2.230 2491 1782 1432
C5 0.808 -0.302 0.503 -10 -7 -6
C6 -0.225 -0.893 1.440 18 8 1
N7 -1.182 0.045 1.865 -7 28 13
O8 -0.880 -2.002 0.952 -19 -8 -11
N9 0.629 -1.434 2.681 1 -81 -26
O10 0.909 -0.645 3.560 14 31 22
O11 0.993 -2.603 2.630 -10 42 5
H12 -0.886 -1.483 -2.097 -3 -13 0
H13 -2.076 -0.615 -1.134 13 10 11
H14 -1.610 -0.001 -2.727 -1 -7 1
H15 -0.786 2.776 -1.543 1 -3 11
H16 -1.402 2.185 0.003 -16 -11 6
H17 0.242 2.825 -0.114 -5 -17 -16
H18 1.945 -0.296 -2.508 177 70 61
H19 2.534 1.369 -1.697 -2922 -2059 -1615
H20 1.254 1.194 -3.146 154 119 48
H21 1.492 -1.101 0.209 10 -2 -7
H22 1.403 0.438 1.047 -6 2 -7
H23 -1.861 -0.382 2.481 0 -4 1
H24 -0.748 0.832 2.325 -8 -13 -11
H25 -0.292 -2.755 1.094 10 -4 2

## CC(=O)C[C@@](O)(C#N)CCl

atom x y z Fx Fy Fz
C1 -1.124 0.126 2.502 -5 -24 12
C2 -0.386 0.641 1.303 -18 -4 -24
O3 0.293 1.647 1.348 14 14 2
C4 -0.541 -0.152 0.019 17 30 21
C5 0.581 0.108 -0.988 -70 8 53
O6 0.670 1.468 -1.331 1 -18 -5
C7 1.864 -0.372 -0.412 13 1 3
N8 2.853 -0.743 0.059 -7 0 -3
C9 0.323 -0.593 -2.318 -2764 -676 2280
Cl10 0.198 -2.354 -2.146 -11 -32 3
H11 -2.143 -0.152 2.234 5 4 2
H12 -0.624 -0.778 2.853 -4 0 -4
H13 -1.124 0.870 3.291 2 4 -1
H14 -1.486 0.150 -0.440 -1 -1 3
H15 -0.615 -1.215 0.245 4 -15 1
H16 0.732 1.949 -0.491 1 -1 -8
H17 -0.612 -0.223 -2.728 -33 -5 52
H18 1.073 -0.395 -2.947 2858 712 -2387

## C=C[C@@H](CN)OC(=O)CC(=O)OC

atom x y z Fx Fy Fz
C1 1.049 0.674 -4.019 2691 -2508 -224
C2 0.548 1.008 -2.832 264 -229 -2
C3 1.054 0.454 -1.542 -8 -22 26
C4 1.689 1.524 -0.657 -10 28 4
N5 2.131 1.081 0.650 10 -17 -12
O6 -0.092 -0.086 -0.835 -7 14 3
C7 0.053 -1.282 -0.253 -29 24 -4
O8 1.028 -1.983 -0.322 35 -23 8
C9 -1.196 -1.641 0.510 -13 -23 -11
C10 -1.282 -0.864 1.801 -15 9 4
O11 -0.438 -0.118 2.225 14 6 7
O12 -2.431 -1.126 2.431 8 4 7
C13 -2.588 -0.445 3.685 -7 -21 14
H14 0.686 1.124 -4.931 142 -120 -66
H15 1.999 -0.206 -4.122 -3045 2824 339
H16 -0.247 1.742 -2.756 -15 13 -61
H17 1.757 -0.359 -1.718 -23 18 -23
H18 2.536 1.938 -1.207 -2 -1 1
H19 0.968 2.333 -0.522 9 -6 1
H20 2.761 0.294 0.566 -12 19 4
H21 1.343 0.771 1.206 7 -7 2
H22 -1.181 -2.703 0.743 0 11 -6
H23 -2.083 -1.425 -0.083 4 -3 7
H24 -1.787 -0.721 4.365 1 -1 -8
H25 -2.572 0.630 3.532 1 10 -8
H26 -3.548 -0.766 4.069 1 3 -7

## OB(O)/C=C/C=C/C=C\Cl

atom x y z Fx Fy Fz
O1 2.939 -1.153 -3.039 -15 -4 -8
B2 2.527 -0.492 -1.915 6 12 21
O3 3.342 0.306 -1.157 13 -6 -17
C4 1.049 -0.662 -1.479 19 2 -21
C5 0.543 -0.067 -0.382 -5 14 28
C6 -0.828 -0.201 0.058 31 13 9
C7 -1.307 0.386 1.173 -66 -90 -98
C8 -2.676 0.242 1.607 -1520 -1415 -1466
C9 -3.217 0.780 2.706 -153 -58 -26
Cl10 -2.337 1.763 3.817 19 4 -6
H11 3.857 -1.023 -3.277 15 1 -2
H12 4.245 0.381 -1.466 -25 -6 7
H13 0.388 -1.282 -2.076 -10 -7 -4
H14 1.191 0.556 0.226 0 -1 3
H15 -1.487 -0.811 -0.551 -15 -9 -4
H16 -0.646 0.992 1.782 -15 9 14
H17 -3.403 -0.418 0.930 1686 1534 1575
H18 -4.249 0.641 2.984 34 4 -6

## NCSSCN

atom x y z Fx Fy Fz
N1 -1.112 -1.701 1.520 -1 2 -4
C2 -1.418 -0.967 0.329 -16 -6 -16
S3 -0.261 -1.185 -1.096 12 36 2
S4 1.503 -0.575 -0.289 207 203 55
C5 1.593 1.174 -0.867 3000 1140 1503
N6 0.528 2.053 -0.490 342 1 168
H7 -1.049 -2.691 1.323 -7 -14 3
H8 -0.214 -1.409 1.885 11 5 3
H9 -1.469 0.093 0.560 3 8 0
H10 -2.377 -1.285 -0.077 -6 2 5
H11 1.669 1.145 -1.951 239 107 76
H12 2.824 1.633 -0.337 -3808 -1448 -1681
H13 0.412 2.079 0.515 6 -6 -36
H14 -0.344 1.743 -0.900 18 -30 -79

## COC/C=C\C=C/S(C)(=O)=O

atom x y z Fx Fy Fz
C1 -1.072 -3.228 1.893 2143 -2238 -205
O2 -0.518 -2.118 1.220 -46 -412 194
C3 0.675 -1.702 1.835 29 72 28
C4 1.314 -0.524 1.180 5 27 -6
C5 0.979 0.182 0.087 1 -8 12
C6 -0.166 -0.062 -0.775 -25 12 -29
C7 -0.549 0.685 -1.825 14 -21 34
S8 0.225 2.154 -2.400 6 1 -32
C9 -0.441 3.405 -1.343 23 -3 28
O10 1.640 2.104 -2.164 -21 -2 1
O11 -0.273 2.388 -3.724 5 -5 18
H12 -0.244 -4.245 1.884 -2407 2907 60
H13 -1.313 -2.977 2.930 183 -151 3
H14 -1.983 -3.501 1.369 131 -150 -43
H15 1.400 -2.528 1.842 -24 -33 -9
H16 0.485 -1.449 2.888 2 -10 -17
H17 2.212 -0.209 1.701 -19 -8 0
H18 1.630 0.998 -0.191 6 4 -5
H19 -0.770 -0.927 -0.545 7 4 -12
H20 -1.419 0.428 -2.412 4 3 2
H21 -1.522 3.418 -1.446 -9 -1 -1
H22 -0.013 4.344 -1.685 1 5 0
H23 -0.143 3.196 -0.319 -9 7 -21